Reaction thermochemistry, calculated (isolated molecules, 298.15 K, machine-learned potential, ±0.04 eV)

| reaction | type | ΔH (eV) | ΔG (eV) | log10 K |
| --- | --- | --- | --- | --- |
| C=COC(C=Cc1ccc(F)cc1)C(C)=O + Cl (hydrogen chloride) = CC(=O)C(C=Cc1ccc(F)cc1)OC(C)Cl | addition of hydrogen chloride to the C=C bond | -0.748 | -0.289 | 4.9 |
| C=COC(C=Cc1ccc(F)cc1)C(C)=O + Cl (hydrogen chloride) = CC(=O)C(C=Cc1ccc(F)cc1)OCCCl | addition of hydrogen chloride to the C=C bond | -0.416 | 0.022 | -0.4 |
| C=COC(C=Cc1ccc(F)cc1)C(C)=O + O (water) = C=COC(C=Cc1ccc(F)cc1)C(C)(O)O | hydration of the carbonyl group | -0.275 | 0.247 | -4.2 |
| C=COC(C=Cc1ccc(F)cc1)C(C)=O + C#N (hydrogen cyanide) = C=COC(C=Cc1ccc(F)cc1)C(C)(O)C#N | addition of hydrogen cyanide to the carbonyl group | -0.498 | 0.006 | -0.1 |
| C=COC(C=Cc1ccc(F)cc1)C(C)=O + O (water) = C=COC(C(C)=O)C(O)Cc1ccc(F)cc1 | addition of water to the C=C bond | -0.434 | 0.080 | -1.4 |
| C=COC(C=Cc1ccc(F)cc1)C(C)=O + [H][H] (hydrogen) = C=COC(CCc1ccc(F)cc1)C(C)=O | hydrogenation of the C=C bond | -1.221 | -0.823 | 13.9 |
| C=COC(C=Cc1ccc(F)cc1)C(C)=O + ClCl (chlorine) = C=COC(C=Cc1ccc(F)cc1Cl)C(C)=O + Cl (hydrogen chloride) | chlorination of the aromatic ring | -1.184 | -1.149 | 19.4 |
| C=COC(C=Cc1ccc(F)cc1)C(C)=O + ClCl (chlorine) = C=COC(C=Cc1ccc(F)cc1)C(=O)CCl + Cl (hydrogen chloride) | chlorination of a saturated carbon | -0.992 | -0.950 | 16.1 |
| C=COC(C=Cc1ccc(OC)cc1)CCl + O[N+](=O)[O-] (nitric acid) = C=COC(C=Cc1ccc(OC)cc1[N+](=O)[O-])CCl + O (water) | nitration of the aromatic ring with nitric acid | -1.135 | -1.042 | 17.6 |
| C=COC(C=Cc1ccc(OC)cc1)CCl + Cl (hydrogen chloride) = COc1ccc(C=CC(CCl)OCCCl)cc1 | addition of hydrogen chloride to the C=C bond | -0.489 | -0.027 | 0.5 |
| C=COC(C=Cc1ccc(OC)cc1)CCl + ClCl (chlorine) = C=COC(Cl)(C=Cc1ccc(OC)cc1)CCl + Cl (hydrogen chloride) | chlorination of a saturated carbon | -1.324 | -1.291 | 21.8 |
| C=COC(C=Cc1ccc(OC)cc1)CCl + O (water) = C=COC(C=Cc1ccc(OC)cc1)CO + Cl (hydrogen chloride) | exchange of chlorine for hydroxyl | 0.164 | 0.189 | -3.2 |
| C=COC(C=Cc1ccc(OC)cc1)CCl + O[N+](=O)[O-] (nitric acid) = C=COC(C=Cc1ccc(OC)c([N+](=O)[O-])c1)CCl + O (water) | nitration of the aromatic ring with nitric acid | -1.038 | -0.968 | 16.4 |
| C=COC(C=Cc1ccc(OC)cc1)CCl + Br (hydrogen bromide) = C=COC(CCl)C(Br)Cc1ccc(OC)cc1 | addition of hydrogen bromide to the C=C bond | -0.633 | -0.126 | 2.1 |
| C=COC(C=Cc1ccc(OC)cc1)CCl + O (water) = C=COC(CCl)C(O)Cc1ccc(OC)cc1 | addition of water to the C=C bond | -0.383 | 0.105 | -1.8 |
| C=COC(C=Cc1ccc(OC)cc1)CCl + C (methane) = C=COCC=Cc1ccc(OC)cc1 + CCCl (chloroethane) | exchange of groups with methane | 0.194 | 0.085 | -1.4 |